**Bonds broken and formed, computed (gas phase, 298.15 K, bond dissociation enthalpies in kcal/mol, from a machine-learned potential, ±0.6 kcal/mol)**

NC(=O)CCc1cccc(S)c1 + hydrogen fluoride (F) → Fc1cccc(S)c1 + CCC(N)=O: ΔH 12.7 kcal/mol
  broken: C-C in NC(=O)CCc1cccc(S)c1 104.2, F-H in hydrogen fluoride (F) 136.3
  formed: C-F in Fc1cccc(S)c1 126.2, C-H in CCC(N)=O 101.6